Vibrations (calculated, isolated molecules, harmonic)

**CSC1(N(CC(=O)c2ccccc2)c2csnn2)CCC1, C15H17N3OS2**

Harmonic vibrations (cm^-1): 20, 30, 35, 49, 69, 87, 97, 113, 140, 154, 161, 165, 178, 224, 250, 286, 306, 318, 340, 385, 406, 411, 419, 440, 470, 528, 564, 567, 619, 624, 636, 681, 692, 701, 710, 729, 746, 766, 793, 806, 823, 838, 863, 905, 908, 942, 955, 959, 974, 977, 985, 998, 1003, 1015, 1018, 1028, 1050, 1074, 1090, 1104, 1112, 1146, 1176, 1196, 1199, 1212, 1252, 1253, 1261, 1272, 1283, 1290, 1301, 1311, 1332, 1349, 1352, 1392, 1414, 1458, 1467, 1473, 1480, 1484, 1491, 1506, 1530, 1579, 1630, 1649, 1750, 3038, 3060, 3070, 3075, 3091, 3111, 3124, 3132, 3137, 3146, 3155, 3184, 3193, 3201, 3209, 3214, 3285
Zero-point energy: 187.6 kcal/mol
Entropy at 298.15 K (vibrations below 60 cm^-1 counted as 60): 610.2 J/(mol K)
Rotational constants (GHz): 0.376, 0.179, 0.146

**CC(=O)O[C@@H]1CCC[C@@H](C(C)C)C1, C11H20O2**

Harmonic vibrations (cm^-1): 42, 45, 49, 79, 99, 147, 196, 217, 235, 248, 258, 268, 306, 358, 388, 440, 444, 470, 499, 550, 607, 640, 678, 782, 838, 855, 874, 900, 916, 928, 934, 971, 974, 996, 1037, 1048, 1054, 1066, 1072, 1089, 1112, 1150, 1168, 1185, 1217, 1236, 1270, 1288, 1299, 1310, 1332, 1357, 1367, 1372, 1385, 1394, 1395, 1404, 1408, 1413, 1420, 1426, 1480, 1480, 1486, 1488, 1494, 1497, 1505, 1506, 1515, 1518, 1793, 2998, 3008, 3016, 3029, 3031, 3034, 3038, 3039, 3064, 3065, 3084, 3091, 3092, 3099, 3104, 3106, 3110, 3115, 3139, 3180
Zero-point energy: 186.8 kcal/mol
Entropy at 298.15 K (vibrations below 60 cm^-1 counted as 60): 496.1 J/(mol K)
Rotational constants (GHz): 1.067, 0.549, 0.432

**CC(=O)C[P@@H]Cc1ccc(C#N)cc1, C11H12NOP**

Harmonic vibrations (cm^-1): 33, 49, 57, 71, 115, 117, 130, 162, 181, 236, 288, 358, 380, 408, 412, 472, 510, 548, 559, 561, 648, 656, 672, 728, 743, 751, 810, 827, 846, 863, 883, 902, 928, 979, 1000, 1003, 1042, 1044, 1116, 1146, 1159, 1200, 1208, 1217, 1224, 1260, 1274, 1320, 1350, 1396, 1445, 1456, 1468, 1474, 1487, 1547, 1610, 1659, 1751, 2279, 2381, 3043, 3054, 3063, 3114, 3122, 3126, 3165, 3181, 3193, 3209, 3210
Zero-point energy: 127.1 kcal/mol
Entropy at 298.15 K (vibrations below 60 cm^-1 counted as 60): 502.7 J/(mol K)
Rotational constants (GHz): 1.402, 0.291, 0.262

**Cc1nc(C(=O)CC(C)C)sc1[N+](=O)[O-], C9H12N2O3S**

Harmonic vibrations (cm^-1): 29, 34, 57, 71, 100, 109, 138, 175, 190, 206, 228, 239, 261, 273, 326, 338, 369, 412, 436, 460, 477, 537, 599, 604, 658, 734, 762, 764, 832, 852, 887, 934, 944, 982, 988, 1012, 1063, 1082, 1126, 1154, 1164, 1206, 1247, 1256, 1336, 1336, 1371, 1389, 1407, 1410, 1416, 1425, 1447, 1469, 1487, 1490, 1495, 1502, 1513, 1521, 1549, 1590, 1747, 3027, 3028, 3031, 3050, 3062, 3072, 3100, 3106, 3114, 3127, 3133, 3162
Zero-point energy: 130.4 kcal/mol
Entropy at 298.15 K (vibrations below 60 cm^-1 counted as 60): 530.3 J/(mol K)
Rotational constants (GHz): 1.381, 0.248, 0.217

**CC#C/C=C\OC(F)(F)F, C6H5F3O**

Harmonic vibrations (cm^-1): 12, 19, 55, 85, 171, 181, 232, 341, 375, 433, 440, 549, 577, 625, 629, 715, 739, 800, 914, 938, 1054, 1057, 1095, 1188, 1211, 1264, 1279, 1325, 1419, 1439, 1491, 1491, 1707, 2306, 3050, 3123, 3128, 3200, 3235
Zero-point energy: 62.7 kcal/mol
Entropy at 298.15 K (vibrations below 60 cm^-1 counted as 60): 427.8 J/(mol K)
Rotational constants (GHz): 2.757, 0.584, 0.528

**CO[C@@](O)(COc1ccccc1)CC(=O)O, C11H14O5**

Harmonic vibrations (cm^-1): 28, 34, 48, 69, 89, 101, 172, 186, 195, 229, 264, 282, 349, 376, 378, 402, 422, 501, 510, 532, 560, 572, 581, 621, 624, 674, 704, 710, 765, 800, 833, 840, 908, 914, 928, 980, 984, 997, 1015, 1026, 1046, 1085, 1104, 1120, 1149, 1170, 1184, 1193, 1196, 1204, 1234, 1264, 1285, 1302, 1318, 1348, 1359, 1398, 1424, 1441, 1469, 1482, 1490, 1506, 1508, 1522, 1533, 1639, 1650, 1784, 3030, 3075, 3076, 3116, 3137, 3147, 3158, 3183, 3190, 3201, 3211, 3228, 3634, 3757
Zero-point energy: 152.6 kcal/mol
Entropy at 298.15 K (vibrations below 60 cm^-1 counted as 60): 518.5 J/(mol K)
Rotational constants (GHz): 0.907, 0.370, 0.311